Torsional profiles, calculated (gas phase, the rest relaxed at each angle, atoms numbered as in the SMILES, hydrogens last, ±0.1 kcal/mol):

CN(C)CC#N:

C1-N2-C4-C5 angle (degrees)  torsional energy (kcal/mol)
0                            6.7
30                           3.2
60                           0.0
90                           2.2
120                          5.3
150                          2.8
180                          1.6
210                          2.8
240                          5.3
270                          2.2
300                          0.0
330                          3.2

C#CCC(C)=C=O:

C2-C3-C4-C5 angle (degrees)  torsional energy (kcal/mol)
0                            2.9
30                           1.4
60                           0.0
90                           1.2
120                          2.4
150                          1.1
180                          0.1
210                          1.1
240                          2.4
270                          1.2
300                          0.0
330                          1.4

Sn1cccc1:

H7-S1-N2-C3 angle (degrees)  torsional energy (kcal/mol)
0                            6.6
30                           4.7
60                           1.4
90                           0.0
120                          1.2
150                          4.0
180                          6.6
210                          4.0
240                          1.2
270                          0.0
300                          1.4
330                          4.7